Computed reaction enthalpies from bond strengths (isolated molecules, 298.15 K, bond dissociation enthalpies in kcal/mol, ±0.5 kcal/mol):

NC(=O)NB(O)O + hydrogen, [H][H] -> formamide, NC=O + NB(O)O: ΔH 6.4 kcal/mol
  broken: C-N in NC(=O)NB(O)O 111.7, H-H in hydrogen, [H][H] 104.1
  formed: C-H in formamide, NC=O 93.8, N-H in NB(O)O 115.6

NC(=O)NC(=O)NC1CO1 + methane, C -> CNC(N)=O + O=CNC1CO1: ΔH 22.2 kcal/mol
  broken: N-C in NC(=O)NC(=O)NC1CO1 102.2, C-H in methane, C 104.7
  formed: N-C in CNC(N)=O 90.3, C-H in O=CNC1CO1 94.4